# Calculated geometry of CC[C@H]1C[C@H]1[C@@](C)(OCc1cc(/C=N/O)ccn1)c1cncnc1, C18H22N4O2 (isolated molecules, Å, at the energy minimum)

46
C18H22N4O2
C 1.8168 -1.3865 2.6739
C 1.6669 -1.8250 -2.5961
C -2.4258 -0.2209 0.6196
H 1.8532 1.5310 1.0591
H 3.0124 -2.4898 -0.9764
H -1.6625 0.9177 -1.6751
H -1.6466 -0.8009 0.1426
H 1.4098 -0.6502 -0.8055
H 0.5044 -0.6949 1.1139
H 1.6402 -2.7501 -4.5425
C 0.0997 -0.0222 -2.3843
C -0.1221 1.9121 1.9489
H 0.5004 0.8636 3.7471
N -0.3257 -0.1636 -3.6410
C 1.2234 -1.9820 -3.9087
H -3.2507 2.8138 1.7901
N -3.5601 -0.8647 0.8999
H -0.3245 -1.1767 2.5759
C 0.2375 -1.1278 -4.3759
C -1.1099 3.2498 0.1226
C 0.5630 -0.6628 2.1992
C -4.5113 -0.1412 1.4875
H -1.5642 3.8746 0.8886
H 1.8920 -1.3684 3.7613
C -3.3017 1.7660 1.5205
H 1.9258 2.5366 2.5830
C 2.7010 -2.6738 -2.0018
C 1.0933 -0.8181 -1.8241
H 1.8171 -2.4286 2.3562
C -0.9033 1.8277 0.6432
N 3.2244 -3.6219 -2.6783
N -4.4464 1.1474 1.8161
C -2.2273 1.1263 0.9105
O -0.1263 1.0667 -0.2780
C -0.5816 1.0762 -1.6163
H 4.4798 -4.9821 -2.5170
H -0.1260 -1.2197 -5.3910
H -0.3611 2.0305 -2.1014
C 1.3781 1.8245 1.9842
O 4.1773 -4.2955 -1.9182
H 2.7110 -0.9074 2.2733
H -0.5665 2.6461 2.6102
H -1.7542 3.2720 -0.7544
C 0.5450 0.7699 2.6678
H -5.4346 -0.6537 1.7209
H -0.1401 3.6762 -0.1304

Rotational constants (GHz): 0.340, 0.143, 0.126